Calculated geometry (gas phase, Å, at the energy minimum)

26
C8H13NO4
H 0.6550 -1.6528 3.6829
C -2.4627 1.4522 -1.6451
H -1.2409 0.3760 0.4098
C -1.2896 0.4568 -1.7641
O 0.9067 -0.7486 1.2890
H 0.0159 -2.8663 2.5811
C -1.6193 2.2462 -0.6244
C -0.7888 0.9664 -0.3883
C 0.9314 -2.4097 2.9527
O 0.5887 -2.1055 -0.8919
N 1.2576 -1.1019 -1.0375
H -0.6012 0.7536 -2.5561
H 0.8595 1.7792 0.7288
C 0.6962 1.1362 -0.1386
C 1.4344 -0.1541 0.1450
O 1.8055 -0.7426 -2.0656
H -3.3244 0.9897 -1.1671
H -2.1208 2.6939 0.2310
H -2.7878 1.9669 -2.5454
H -1.5153 -0.6015 -1.8670
H -1.0167 3.0057 -1.1247
H 1.1711 1.6125 -0.9970
H 2.5112 -0.0289 0.2157
H 1.5669 -3.1621 3.4043
O 2.7183 -2.0854 1.3653
C 1.6491 -1.7759 1.8071
SMILES: CC(=O)O[C@H](CC1CCC1)[N+](=O)[O-]